Conformers (computed, isolated molecules, atoms numbered as in the SMILES, hydrogens last, ±0.1 kcal/mol)

C/C(=N/[C@@H]1N[C@H]2CCCCC[C@H]2N1)c1nnco1:

| conformer | shape | ΔE (kcal/mol) |
| --- | --- | --- |
| 1 | C2-N3-C4-N5 -79°; C1-C2-C14-N15 -171° | 0.00 |
| 2 | C2-N3-C4-N5 -66°; C1-C2-C14-N15 -8° | 1.39 |
| 3 | C2-N3-C4-N5 170°; C1-C2-C14-N15 -121° | 1.69 |
| 4 | C2-N3-C4-N5 -49°; C1-C2-C14-N15 -33° | 1.76 |
| 5 | C2-N3-C4-N5 -77°; C1-C2-C14-N15 -173° | 2.07 |

C/C(=N\C1N[C@@H]2CCCCC[C@H]2N1)c1nnco1:

| conformer | shape | ΔE (kcal/mol) |
| --- | --- | --- |
| 1 | C2-N3-C4-N5 173°; C1-C2-C14-N15 -1° | 0.00 |
| 2 | C2-N3-C4-N5 -156°; C1-C2-C14-N15 -2° | 0.26 |
| 3 | C2-N3-C4-N5 -91°; C1-C2-C14-N15 3° | 1.18 |
| 4 | C2-N3-C4-N5 77°; C1-C2-C14-N15 -3° | 2.06 |